**Reaction enthalpies from bond strengths, calculated (isolated molecules, 298.15 K, bond dissociation enthalpies in kcal/mol, machine-learned potential, ±0.6 kcal/mol)**

CC(=O)OCNC(=O)C(N)C(C)C + hydrogen sulfide, S → CC(C)S + CC(=O)OCNC(=O)CN
Broken: C-C in CC(=O)OCNC(=O)C(N)C(C)C 74.5, S-H in hydrogen sulfide, S 90.9
Formed: C-S in CC(C)S 73.7, C-H in CC(=O)OCNC(=O)CN 85.5
ΔH = 165.4 - 159.2 = 6.2 kcal/mol

C=CC(SC=CF)c1ccc(OC)cc1 + hydrogen chloride, Cl → C=CC(Cl)c1ccc(OC)cc1 + FC=CS
Broken: C-S in C=CC(SC=CF)c1ccc(OC)cc1 43.7, Cl-H in hydrogen chloride, Cl 103.0
Formed: C-Cl in C=CC(Cl)c1ccc(OC)cc1 61.9, S-H in FC=CS 79.7
ΔH = 146.7 - 141.6 = 5.1 kcal/mol

CC(C)(C)C1CCCC(C(=O)O)C1 + ammonia, N → CC(C)(C)C1CCCC(N)C1 + formic acid, O=CO
Broken: C-C in CC(C)(C)C1CCCC(C(=O)O)C1 92.2, N-H in ammonia, N 107.2
Formed: C-N in CC(C)(C)C1CCCC(N)C1 86.8, C-H in formic acid, O=CO 98.4
ΔH = 199.4 - 185.2 = 14.2 kcal/mol

O=CCC(=O)OCc1ccc([N+](=O)[O-])cc1 + hydrogen, [H][H] → COC(=O)CC=O + nitrobenzene, O=[N+]([O-])c1ccccc1
Broken: C-C in O=CCC(=O)OCc1ccc([N+](=O)[O-])cc1 102.5, H-H in hydrogen, [H][H] 104.1
Formed: C-H in COC(=O)CC=O 99.9, C-H in nitrobenzene, O=[N+]([O-])c1ccccc1 113.4
ΔH = 206.6 - 213.3 = -6.7 kcal/mol